**Computed reaction enthalpies from bond strengths (gas phase, 298.15 K, bond dissociation enthalpies in kJ/mol, ±2 kJ/mol)**

Nc1ccncc1[N+](=O)[O-] + chlorine, ClCl → NCl + O=[N+]([O-])c1cnccc1Cl; broken N-C in Nc1ccncc1[N+](=O)[O-] 469, Cl-Cl in chlorine, ClCl 242; formed N-Cl in NCl 256, C-Cl in O=[N+]([O-])c1cnccc1Cl 387; ΔH 711 - 643 = 68 kJ/mol